## Bond strengths, calculated (isolated molecules, 298.15 K, some bonds left out, machine-learned potential, ±2 kJ/mol)

### CN=CC=CC(C)(C)C

bond  radicals formed                            bond dissociation enthalpy (kJ/mol)
C-C   CN=CC=C[C](C)C + methyl radical, [CH3]     289
C-N   methyl radical, [CH3] + CC(C)(C)C=CC=[N]   317
C-H   [CH2]N=CC=CC(C)(C)C + hydrogen atom, [H]   351
C-H   CN=[C]C=CC(C)(C)C + hydrogen atom, [H]     410
C-C   [CH]=CC=NC + tert-butyl radical, C[C](C)C  416
C-H   [CH2]C(C)(C)C=CC=NC + hydrogen atom, [H]   428
C-C   [CH]=NC + [CH]=CC(C)(C)C                   438
C-H   CN=C[C]=CC(C)(C)C + hydrogen atom, [H]     442
C-H   CN=CC=[C]C(C)(C)C + hydrogen atom, [H]     455

### C=CCOC(=O)C(N)CO

bond  radicals formed                               bond dissociation enthalpy (kJ/mol)
C-C   C=CCOC(=O)[CH]N + [CH2]O                      293
C-H   C=CCOC(=O)[C](N)CO + hydrogen atom, [H]       342
C-N   C=CCOC(=O)[CH]CO + amino radical, [NH2]       346
C-H   C=C[CH]OC(=O)C(N)CO + hydrogen atom, [H]      349
C-C   C=CCO[C]=O + N[CH]CO                          367
C-H   C=CCOC(=O)C(N)[CH]O + hydrogen atom, [H]      394
C-O   [CH2]C(N)C(=O)OCC=C + hydroxyl radical, [OH]  406
C-C   vinyl radical, [CH]=C + [CH2]OC(=O)C(N)CO     417
C-O   C=CC[O] + NC([C]=O)CO                         420
N-H   C=CCOC(=O)C([NH])CO + hydrogen atom, [H]      427
O-H   C=CCOC(=O)C(N)C[O] + hydrogen atom, [H]       448
C-H   C=[C]COC(=O)C(N)CO + hydrogen atom, [H]       459
C-H   [CH]=CCOC(=O)C(N)CO + hydrogen atom, [H]      467

### CC(=O)NCOC(=O)C=Cc1ccc(Cl)cc1

bond  radicals formed                                         bond dissociation enthalpy (kJ/mol)
C-O   [CH2]NC(C)=O + [O]C(=O)C=Cc1ccc(Cl)cc1                  365
C-C   methyl radical, [CH3] + O=[C]NCOC(=O)C=Cc1ccc(Cl)cc1    373
C-Cl  CC(=O)NCOC(=O)C=Cc1cc[c]cc1 + chlorine atom, [Cl]       406
C-H   [CH2]C(=O)NCOC(=O)C=Cc1ccc(Cl)cc1 + hydrogen atom, [H]  412
C-N   CC([NH])=O + [CH2]OC(=O)C=Cc1ccc(Cl)cc1                 413
C-N   acetyl radical, C[C]=O + [NH]COC(=O)C=Cc1ccc(Cl)cc1     414
C-O   CC(=O)NC[O] + O=[C]C=Cc1ccc(Cl)cc1                      422
C-H   CC(=O)NCOC(=O)C=[C]c1ccc(Cl)cc1 + hydrogen atom, [H]    443
C-C   CC(=O)NCO[C]=O + [CH]=Cc1ccc(Cl)cc1                     448
N-H   CC(=O)[N]COC(=O)C=Cc1ccc(Cl)cc1 + hydrogen atom, [H]    463
C-H   CC(=O)NCOC(=O)C=Cc1[c]cc(Cl)cc1 + hydrogen atom, [H]    471
C-H   CC(=O)NCOC(=O)[C]=Cc1ccc(Cl)cc1 + hydrogen atom, [H]    472
C-H   CC(=O)NCOC(=O)C=Cc1c[c]c(Cl)cc1 + hydrogen atom, [H]    479
C-C   [CH]=CC(=O)OCNC(C)=O + Clc1cc[c]cc1                     500

### CN=NCC1CC1

bond  radicals formed                      bond dissociation enthalpy (kJ/mol)
C-N   CN=[N] + [CH2]C1CC1                  215
C-N   methyl radical, [CH3] + [N]=NCC1CC1  222
C-H   CN=N[CH]C1CC1 + hydrogen atom, [H]   345
C-C   [CH2]N=NC + [CH]1CC1                 364
C-H   [CH2]N=NCC1CC1 + hydrogen atom, [H]  373
C-H   CN=NC[C]1CC1 + hydrogen atom, [H]    450
C-H   CN=NCC1[CH]C1 + hydrogen atom, [H]   455

### Clc1ccc(Oc2ccccc2)o1

bond  radicals formed                              bond dissociation enthalpy (kJ/mol)
C-O   [O]c1ccc(Cl)o1 + phenyl radical, [c]1ccccc1  247
C-O   Clc1cc[c]o1 + phenoxy radical, [O]c1ccccc1   367
C-Cl  chlorine atom, [Cl] + [c]1ccc(Oc2ccccc2)o1   422
C-H   Clc1ccc(Oc2c[c]ccc2)o1 + hydrogen atom, [H]  472
C-H   Clc1ccc(Oc2cc[c]cc2)o1 + hydrogen atom, [H]  476
C-H   Clc1ccc(Oc2[c]cccc2)o1 + hydrogen atom, [H]  478
C-H   Clc1[c]cc(Oc2ccccc2)o1 + hydrogen atom, [H]  507
C-H   Clc1c[c]c(Oc2ccccc2)o1 + hydrogen atom, [H]  508

### CS(=O)(=O)C1NC(=O)C1OC(F)(F)F

bond  radicals formed                                         bond dissociation enthalpy (kJ/mol)
C-S   C[S](=O)=O + O=C1N[CH]C1OC(F)(F)F                       283
C-S   methyl radical, [CH3] + O=C1NC([S](=O)=O)C1OC(F)(F)F    307
C-O   CS(=O)(=O)C1[CH]C(=O)N1 + [O]C(F)(F)F                   393
C-H   CS(=O)(=O)[C]1NC(=O)C1OC(F)(F)F + hydrogen atom, [H]    404
C-O   CS(=O)(=O)C1NC(=O)C1[O] + F[C](F)F                      409
C-H   CS(=O)(=O)C1NC(=O)[C]1OC(F)(F)F + hydrogen atom, [H]    412
C-H   [CH2]S(=O)(=O)C1NC(=O)C1OC(F)(F)F + hydrogen atom, [H]  440
N-H   CS(=O)(=O)C1[N]C(=O)C1OC(F)(F)F + hydrogen atom, [H]    461
C-F   CS(=O)(=O)C1NC(=O)C1O[C](F)F + fluorine atom, [F]       541